Calculated reaction energies (isolated molecules, 298.15 K, ±4 kJ/mol)

reaction	ΔH (kJ/mol)
CC(=O)OCCc1cccc(C(C)=O)c1 + ClCl (chlorine) -> CC(=O)OCCc1cc(C(C)=O)ccc1Cl + Cl (hydrogen chloride)	-125
CC(=O)OCCc1cccc(C(C)=O)c1 + NO (hydroxylamine) -> CC(=O)OCCc1cccc(C(C)=NO)c1 + O (water)	-43
CC(=O)OCCc1cccc(C(C)=O)c1 + O[N+](=O)[O-] (nitric acid) -> CC(=O)OCCc1cc(C(C)=O)cc([N+](=O)[O-])c1 + O (water)	-126
CC(=O)OCCc1cccc(C(C)=O)c1 + C#N (hydrogen cyanide) -> CC(=O)OCCc1cccc(C(C)(O)C#N)c1	-34
CC(=O)OCCc1cccc(C(C)=O)c1 + CO (methanol) -> COC(C)(O)c1cccc(CCOC(C)=O)c1	-28
CC(=O)OCCc1cccc(C(C)=O)c1 + ClCl (chlorine) -> CC(=O)OCC(Cl)c1cccc(C(C)=O)c1 + Cl (hydrogen chloride)	-121
CC(=O)OCCc1cccc(C(C)=O)c1 + [H][H] (hydrogen) -> CC(=O)OCCc1cccc(C(C)O)c1	-50
CC(=O)OCCc1cccc(C(C)=O)c1 + ClCl (chlorine) -> CC(=O)OCCc1ccc(Cl)c(C(C)=O)c1 + Cl (hydrogen chloride)	-108
CC(=O)OCCc1cccc(C(C)C)c1 + O (water) -> CC(=O)O (acetic acid) + CC(C)c1cccc(CCO)c1	15
CC(=O)OCCc1cccc(C(C)C)c1 + C (methane) -> CC (ethane) + CCc1cccc(CCOC(C)=O)c1	16
CC(=O)OCCc1cccc(C(C)C)c1 + O[N+](=O)[O-] (nitric acid) -> CC(=O)OCCc1ccc([N+](=O)[O-])c(C(C)C)c1 + O (water)	-116
CC(=O)OCCc1cccc(C(C)C)c1 + ClCl (chlorine) -> CC(=O)OCC(Cl)c1cccc(C(C)C)c1 + Cl (hydrogen chloride)	-121
CC(=O)OCCc1cccc(C(C)C)c1 + ClCl (chlorine) -> CC(=O)OCCc1ccc(Cl)c(C(C)C)c1 + Cl (hydrogen chloride)	-123
CC(=O)OCCc1cccc(C(C)C)c1 + C (methane) -> CC(=O)OCCc1cccc(C)c1 + CCC (propane)	17
CC(=O)OCCc1cccc(C(C)C)c1 + O[N+](=O)[O-] (nitric acid) -> CC(=O)OCCc1cc(C(C)C)ccc1[N+](=O)[O-] + O (water)	-122
CC(=O)OCCc1cccc(C(C)C)c1 + ClCl (chlorine) -> CC(=O)OCCc1cc(Cl)cc(C(C)C)c1 + Cl (hydrogen chloride)	-124
CC(=O)OCCc1cccc(C2CC2)c1 + [H][H] (hydrogen) -> CCCc1cccc(CCOC(C)=O)c1	-149
CC(=O)OCCc1cccc(C2CC2)c1 + ClCl (chlorine) -> CC(=O)OCCc1cc(C2CC2)ccc1Cl + Cl (hydrogen chloride)	-123
CC(=O)OCCc1cccc(C2CC2)c1 + ClCl (chlorine) -> CC(=O)OCCc1ccc(Cl)c(C2CC2)c1 + Cl (hydrogen chloride)	-122
CC(=O)OCCc1cccc(C2CC2)c1 + ClCl (chlorine) -> O=C(CCl)OCCc1cccc(C2CC2)c1 + Cl (hydrogen chloride)	-93
CC(=O)OCCc1cccc(C2CC2)c1 + O[N+](=O)[O-] (nitric acid) -> CC(=O)OCCc1cccc(C2CC2)c1[N+](=O)[O-] + O (water)	-116
CC(=O)OCCc1cccc(C2CC2)c1 + ClCl (chlorine) -> CC(=O)OCC(Cl)c1cccc(C2CC2)c1 + Cl (hydrogen chloride)	-122
CC(=O)OCCc1cccc(C2CC2)c1 + [H][H] (hydrogen) -> CC(=O)OCCc1cccc(C(C)C)c1	-154
CC(=O)OCCc1cccc(C2CC2)c1 + C (methane) -> CCOC(C)=O (ethyl acetate) + Cc1cccc(C2CC2)c1	12
CC(=O)OCCc1cccc(C=O)c1 + ClCl (chlorine) -> O=Cc1cccc(CCOC(=O)CCl)c1 + Cl (hydrogen chloride)	-100
CC(=O)OCCc1cccc(C=O)c1 + C (methane) -> CCOC(C)=O (ethyl acetate) + Cc1cccc(C=O)c1	12
CC(=O)OCCc1cccc(C=O)c1 + O[N+](=O)[O-] (nitric acid) -> CC(=O)OCCc1cc(C=O)cc([N+](=O)[O-])c1 + O (water)	-125
CC(=O)OCCc1cccc(C=O)c1 + O (water) -> CC(=O)O (acetic acid) + O=Cc1cccc(CCO)c1	16
CC(=O)OCCc1cccc(C=O)c1 + ClCl (chlorine) -> CC(=O)OCCc1ccc(Cl)c(C=O)c1 + Cl (hydrogen chloride)	-114
CC(=O)OCCc1cccc(C=O)c1 + C#N (hydrogen cyanide) -> CC(=O)OCCc1cccc(C(O)C#N)c1	-41
CC(=O)OCCc1cccc(C=O)c1 + O[N+](=O)[O-] (nitric acid) -> CC(=O)OCCc1ccc([N+](=O)[O-])c(C=O)c1 + O (water)	-103
CC(=O)OCCc1cccc(C=O)c1 + ClCl (chlorine) -> CC(=O)OCCc1cc(Cl)cc(C=O)c1 + Cl (hydrogen chloride)	-120
CC(=O)OCCc1cccc(Cl)c1 + ClCl (chlorine) -> CC(=O)OCCc1cc(Cl)cc(Cl)c1 + Cl (hydrogen chloride)	-120
CC(=O)OCCc1cccc(Cl)c1 + C (methane) -> CC (ethane) + O=COCCc1cccc(Cl)c1	42
CC(=O)OCCc1cccc(Cl)c1 + ClCl (chlorine) -> CC(=O)OCC(Cl)c1cccc(Cl)c1 + Cl (hydrogen chloride)	-120
CC(=O)OCCc1cccc(Cl)c1 + ClCl (chlorine) -> O=C(CCl)OCCc1cccc(Cl)c1 + Cl (hydrogen chloride)	-96
CC(=O)OCCc1cccc(Cl)c1 + O[N+](=O)[O-] (nitric acid) -> CC(=O)OCCc1cccc(Cl)c1[N+](=O)[O-] + O (water)	-99
CC(=O)OCCc1cccc(Cl)c1 + ClCl (chlorine) -> CC(=O)OCCc1cccc(Cl)c1Cl + Cl (hydrogen chloride)	-115
CC(=O)OCCc1cccc(Cl)c1 + O[N+](=O)[O-] (nitric acid) -> CC(=O)OCCc1cc(Cl)ccc1[N+](=O)[O-] + O (water)	-117
CC(=O)OCCc1cccc(Cl)c1 + O (water) -> CC(=O)O (acetic acid) + OCCc1cccc(Cl)c1	15
CC(=O)OCCc1cccc(N)c1 + O[N+](=O)[O-] (nitric acid) -> CC(=O)OCCc1cccc(N)c1[N+](=O)[O-] + O (water)	-124
CC(=O)OCCc1cccc(N)c1 + ClCl (chlorine) -> CC(=O)OC(Cl)Cc1cccc(N)c1 + Cl (hydrogen chloride)	-129
CC(=O)OCCc1cccc(N)c1 + C (methane) -> CCOC(C)=O (ethyl acetate) + Cc1cccc(N)c1	13
CC(=O)OCCc1cccc(N)c1 + C (methane) -> CCc1cccc(N)c1 + COC(C)=O (methyl acetate)	25
CC(=O)OCCc1cccc(N)c1 + O (water) -> CC(=O)O (acetic acid) + Nc1cccc(CCO)c1	14
CC(=O)OCCc1cccc(N)c1 + ClCl (chlorine) -> CC(=O)OCCc1cc(N)cc(Cl)c1 + Cl (hydrogen chloride)	-125
CC(=O)OCCc1cccc(N)c1 + ClCl (chlorine) -> CC(=O)OCCc1cc(N)ccc1Cl + Cl (hydrogen chloride)	-125
CC(=O)OCCc1cccc(N)c1 + ClCl (chlorine) -> CC(=O)OCC(Cl)c1cccc(N)c1 + Cl (hydrogen chloride)	-122
CC(=O)OCCc1cccc(O)c1 + ClCl (chlorine) -> O=C(CCl)OCCc1cccc(O)c1 + Cl (hydrogen chloride)	-96
CC(=O)OCCc1cccc(O)c1 + C (methane) -> CCc1cccc(O)c1 + COC(C)=O (methyl acetate)	24
CC(=O)OCCc1cccc(O)c1 + ClCl (chlorine) -> CC(=O)OCC(Cl)c1cccc(O)c1 + Cl (hydrogen chloride)	-121
CC(=O)OCCc1cccc(O)c1 + ClCl (chlorine) -> CC(=O)OCCc1cc(O)cc(Cl)c1 + Cl (hydrogen chloride)	-123
CC(=O)OCCc1cccc(O)c1 + C (methane) -> CC (ethane) + O=COCCc1cccc(O)c1	42
CC(=O)OCCc1cccc(O)c1 + O[N+](=O)[O-] (nitric acid) -> CC(=O)OCCc1cc(O)cc([N+](=O)[O-])c1 + O (water)	-126
CC(=O)OCCc1cccc(O)c1 + O (water) -> CC(=O)O (acetic acid) + OCCc1cccc(O)c1	15
CC(=O)OCCc1cccc(O)c1 + O[N+](=O)[O-] (nitric acid) -> CC(=O)OCCc1cc(O)ccc1[N+](=O)[O-] + O (water)	-123
CC(=O)OCCc1cccc(S)c1 + O[N+](=O)[O-] (nitric acid) -> CC(=O)OCCc1cc(S)ccc1[N+](=O)[O-] + O (water)	-121
CC(=O)OCCc1cccc(S)c1 + O[N+](=O)[O-] (nitric acid) -> CC(=O)OCCc1cccc(S)c1[N+](=O)[O-] + O (water)	-108
CC(=O)OCCc1cccc(S)c1 + C (methane) -> CCOC(C)=O (ethyl acetate) + Cc1cccc(S)c1	12
CC(=O)OCCc1cccc(S)c1 + O (water) -> CC(=O)O (acetic acid) + OCCc1cccc(S)c1	15
CC(=O)OCCc1cccc(S)c1 + ClCl (chlorine) -> CC(=O)OCCc1cccc(S)c1Cl + Cl (hydrogen chloride)	-123
CC(=O)OCCc1cccc(S)c1 + ClCl (chlorine) -> CC(=O)OCC(Cl)c1cccc(S)c1 + Cl (hydrogen chloride)	-120
CC(=O)OCCc1cccc(S)c1 + ClCl (chlorine) -> CC(=O)OCCc1cc(S)ccc1Cl + Cl (hydrogen chloride)	-124
CC(=O)OCCc1cccc(S)c1 + ClCl (chlorine) -> CC(=O)OC(Cl)Cc1cccc(S)c1 + Cl (hydrogen chloride)	-129
CC(=O)OCCc1cccc([N+](=O)[O-])c1 + ClCl (chlorine) -> CC(=O)OCCc1ccc(Cl)c([N+](=O)[O-])c1 + Cl (hydrogen chloride)	-93
CC(=O)OCCc1cccc([N+](=O)[O-])c1 + ClCl (chlorine) -> CC(=O)OCC(Cl)c1cccc([N+](=O)[O-])c1 + Cl (hydrogen chloride)	-118
CC(=O)OCCc1cccc([N+](=O)[O-])c1 + O[N+](=O)[O-] (nitric acid) -> CC(=O)OCCc1cccc([N+](=O)[O-])c1[N+](=O)[O-] + O (water)	-81
CC(=O)OCCc1cccc([N+](=O)[O-])c1 + 3 [H][H] (hydrogen) -> CC(=O)OCCc1cccc(N)c1 + 2 O (water)	-457
CC(=O)OCCc1cccc([N+](=O)[O-])c1 + C (methane) -> CCOC(C)=O (ethyl acetate) + Cc1cccc([N+](=O)[O-])c1	11
CC(=O)OCCc1cccc([N+](=O)[O-])c1 + C (methane) -> CC (ethane) + O=COCCc1cccc([N+](=O)[O-])c1	43
CC(=O)OCCc1cccc([N+](=O)[O-])c1 + ClCl (chlorine) -> CC(=O)OCCc1cc(Cl)cc([N+](=O)[O-])c1 + Cl (hydrogen chloride)	-117
CC(=O)OCCc1cccc([N+](=O)[O-])c1 + O[N+](=O)[O-] (nitric acid) -> CC(=O)OCCc1cc([N+](=O)[O-])ccc1[N+](=O)[O-] + O (water)	-111
CC(=O)Oc1cccc(CCC(C)(C)C)c1 + O (water) -> CC(=O)O (acetic acid) + CC(C)(C)CCc1cccc(O)c1	-8
CC(=O)Oc1cccc(CCC(C)(C)C)c1 + O[N+](=O)[O-] (nitric acid) -> CC(=O)Oc1cccc(CCC(C)(C)C)c1[N+](=O)[O-] + O (water)	-110
CC(=O)Oc1cccc(CCC(C)(C)C)c1 + ClCl (chlorine) -> CC(=O)Oc1cccc(CC(Cl)C(C)(C)C)c1 + Cl (hydrogen chloride)	-128
CC(=O)Oc1cccc(CCC(C)(C)C)c1 + ClCl (chlorine) -> CC(=O)Oc1cc(CCC(C)(C)C)ccc1Cl + Cl (hydrogen chloride)	-119
CC(=O)Oc1cccc(CCC(C)(C)C)c1 + ClCl (chlorine) -> CC(=O)Oc1cccc(CCC(C)(C)C)c1Cl + Cl (hydrogen chloride)	-122
CC(=O)Oc1cccc(CCC(C)(C)C)c1 + ClCl (chlorine) -> CC(C)(C)CCc1cccc(OC(=O)CCl)c1 + Cl (hydrogen chloride)	-96
CC(=O)Oc1cccc(CCC(C)(C)C)c1 + O[N+](=O)[O-] (nitric acid) -> CC(=O)Oc1cc(CCC(C)(C)C)cc([N+](=O)[O-])c1 + O (water)	-126
CC(=O)Oc1cccc(CCC(C)(C)C)c1 + C (methane) -> CC(C)(C)C (neopentane) + CCc1cccc(OC(C)=O)c1	8
CC(=O)Oc1cccc(CCC(N)=O)c1 + O[N+](=O)[O-] (nitric acid) -> CC(=O)Oc1cc(CCC(N)=O)ccc1[N+](=O)[O-] + O (water)	-110
CC(=O)Oc1cccc(CCC(N)=O)c1 + C (methane) -> CCCc1cccc(OC(C)=O)c1 + NC=O (formamide)	47
CC(=O)Oc1cccc(CCC(N)=O)c1 + O[N+](=O)[O-] (nitric acid) -> CC(=O)Oc1cccc(CCC(N)=O)c1[N+](=O)[O-] + O (water)	-105
CC(=O)Oc1cccc(CCC(N)=O)c1 + ClCl (chlorine) -> NC(=O)CCc1cccc(OC(=O)CCl)c1 + Cl (hydrogen chloride)	-94
CC(=O)Oc1cccc(CCC(N)=O)c1 + O (water) -> CC(=O)Oc1cccc(CCC(=O)O)c1 + N (ammonia)	8
CC(=O)Oc1cccc(CCC(N)=O)c1 + ClCl (chlorine) -> CC(=O)Oc1cccc(CC(Cl)C(N)=O)c1 + Cl (hydrogen chloride)	-124
CC(=O)Oc1cccc(CCC(N)=O)c1 + ClCl (chlorine) -> CC(=O)Oc1cc(CCC(N)=O)ccc1Cl + Cl (hydrogen chloride)	-110
CC(=O)Oc1cccc(CCC(N)=O)c1 + ClCl (chlorine) -> CC(=O)Oc1cccc(CCC(N)=O)c1Cl + Cl (hydrogen chloride)	-120
CC(=O)Oc1cccc(CCC=O)c1 + CO (methanol) -> COC(O)CCc1cccc(OC(C)=O)c1	-53
CC(=O)Oc1cccc(CCC=O)c1 + C (methane) -> CC (ethane) + O=CCCc1cccc(OC=O)c1	43
CC(=O)Oc1cccc(CCC=O)c1 + O[N+](=O)[O-] (nitric acid) -> CC(=O)Oc1cc(CCC=O)ccc1[N+](=O)[O-] + O (water)	-111
CC(=O)Oc1cccc(CCC=O)c1 + ClCl (chlorine) -> CC(=O)Oc1cccc(CC(Cl)C=O)c1 + Cl (hydrogen chloride)	-114
CC(=O)Oc1cccc(CCC=O)c1 + ClCl (chlorine) -> CC(=O)Oc1cc(CCC=O)ccc1Cl + Cl (hydrogen chloride)	-118
CC(=O)Oc1cccc(CCC=O)c1 + CN (methylamine) -> CN=CCCc1cccc(OC(C)=O)c1 + O (water)	-21
CC(=O)Oc1cccc(CCC=O)c1 + C (methane) -> C=O (formaldehyde) + CCCc1cccc(OC(C)=O)c1	45
CC(=O)Oc1cccc(CCC=O)c1 + O (water) -> CC(=O)O (acetic acid) + O=CCCc1cccc(O)c1	-9